**Calculated conformers (isolated molecules, atoms numbered as in the SMILES, hydrogens last, machine-learned potential, ±0.1 kcal/mol)**

CCO[C@@H]1[C@@H](NO)[C@H]2C[C@H]2C[C@@H]1N(CCO)C(C)=O:

conformer: shape | relative energy (kcal/mol)
1: C1-C2-O3-C4 178°; C2-O3-C4-C5 -84°; C4-C5-N6-O7 66°; C5-N6-O7-H28 -94°; C11-C12-N13-C14 -37°; hydrogen bond O7-H···O19 2.10 Å | 0.00
2: C1-C2-O3-C4 -84°; C2-O3-C4-C5 -83°; C4-C5-N6-O7 -51°; C5-N6-O7-H28 -125°; C11-C12-N13-C14 -48°; hydrogen bond O16-H···O19 1.87 Å | 0.77
3: C1-C2-O3-C4 -174°; C2-O3-C4-C5 -84°; C4-C5-N6-O7 63°; C5-N6-O7-H28 -132°; C11-C12-N13-C14 -62° | 1.74
4: C1-C2-O3-C4 -180°; C2-O3-C4-C5 -139°; C4-C5-N6-O7 -170°; C5-N6-O7-H28 -120°; C11-C12-N13-C14 -43° | 3.02
5: C1-C2-O3-C4 88°; C2-O3-C4-C5 -143°; C4-C5-N6-O7 -166°; C5-N6-O7-H28 -125°; C11-C12-N13-C14 -63° | 4.57

CCO[C@@H]1[C@@H](NO)[C@H]2C[C@H]2C[C@H]1N(CCO)C(C)=O:

1: C1-C2-O3-C4 165°; C2-O3-C4-C5 43°; C4-C5-N6-O7 180°; C5-N6-O7-H28 127°; C11-C12-N13-C14 47°; hydrogen bond O16-H···O3 1.89 Å | 0.00
2: C1-C2-O3-C4 -175°; C2-O3-C4-C5 -105°; C4-C5-N6-O7 -174°; C5-N6-O7-H28 124°; C11-C12-N13-C14 61°; hydrogen bond O16-H···O19 1.83 Å | 0.18
3: C1-C2-O3-C4 92°; C2-O3-C4-C5 -135°; C4-C5-N6-O7 57°; C5-N6-O7-H28 117°; C11-C12-N13-C14 54°; hydrogen bond O16-H···O19 1.88 Å | 0.86
4: C1-C2-O3-C4 -175°; C2-O3-C4-C5 -117°; C4-C5-N6-O7 -58°; C5-N6-O7-H28 -123°; C11-C12-N13-C14 58°; hydrogen bond O16-H···O19 1.85 Å | 1.95
5: C1-C2-O3-C4 89°; C2-O3-C4-C5 -136°; C4-C5-N6-O7 57°; C5-N6-O7-H28 115°; C11-C12-N13-C14 -119° | 2.37

CCO[C@@H]1[C@@H](O)[C@@H](NC)SN1C(F)F:

1: C1-C2-O3-C4 85°; C2-O3-C4-C5 -155°; C4-C5-O6-H22 138°; C5-C7-N8-C9 -167°; S10-N11-C12-F13 -52°; hydrogen bond O6-H···N8 2.02 Å | 0.00
2: C1-C2-O3-C4 -83°; C2-O3-C4-C5 -94°; C4-C5-O6-H22 44°; C5-C7-N8-C9 175°; S10-N11-C12-F13 179° | 1.48
3: C1-C2-O3-C4 84°; C2-O3-C4-C5 -146°; C4-C5-O6-H22 41°; C5-C7-N8-C9 176°; S10-N11-C12-F13 -72° | 2.18
4: C1-C2-O3-C4 -180°; C2-O3-C4-C5 -89°; C4-C5-O6-H22 58°; C5-C7-N8-C9 175°; S10-N11-C12-F13 66° | 2.23
5: C1-C2-O3-C4 -178°; C2-O3-C4-C5 -163°; C4-C5-O6-H22 -58°; C5-C7-N8-C9 -172°; S10-N11-C12-F13 -53° | 2.36

CCO[C@@H]1[C@H](O)[C@H](NC)SN1C(F)F:

1: C1-C2-O3-C4 179°; C2-O3-C4-C5 -173°; C4-C5-O6-H22 -93°; C5-C7-N8-C9 169°; S10-N11-C12-F13 -63°; hydrogen bond O6-H···N8 2.11 Å; hydrogen bond N8-H···O3 2.22 Å | 0.00
2: C1-C2-O3-C4 -172°; C2-O3-C4-C5 -166°; C4-C5-O6-H22 48°; C5-C7-N8-C9 -177°; S10-N11-C12-F13 59°; hydrogen bond O6-H···O3 2.17 Å | 4.31
3: C1-C2-O3-C4 -172°; C2-O3-C4-C5 -61°; C4-C5-O6-H22 -43°; C5-C7-N8-C9 -175°; S10-N11-C12-F13 59° | 5.08
4: C1-C2-O3-C4 -172°; C2-O3-C4-C5 -64°; C4-C5-O6-H22 -49°; C5-C7-N8-C9 69°; S10-N11-C12-F13 60° | 6.32
5: C1-C2-O3-C4 -75°; C2-O3-C4-C5 -73°; C4-C5-O6-H22 -28°; C5-C7-N8-C9 -175°; S10-N11-C12-F13 -57° | 6.64

CCO[C@@H]1[C@@H](O)CCC[C@H]2CCC[C@@]21S:

1: C1-C2-O3-C4 175°; C2-O3-C4-C5 -96°; C4-C5-O6-H23 53°; C13-C14-S15-H37 -56° | 0.00
2: C1-C2-O3-C4 -177°; C2-O3-C4-C5 -143°; C4-C5-O6-H23 -45°; C13-C14-S15-H37 55°; hydrogen bond O6-H···O3 2.07 Å | 0.32
3: C1-C2-O3-C4 176°; C2-O3-C4-C5 -150°; C4-C5-O6-H23 -45°; C13-C14-S15-H37 173°; hydrogen bond O6-H···O3 2.05 Å | 1.22
4: C1-C2-O3-C4 177°; C2-O3-C4-C5 -88°; C4-C5-O6-H23 -60°; C13-C14-S15-H37 -136° | 2.29
5: C1-C2-O3-C4 82°; C2-O3-C4-C5 -147°; C4-C5-O6-H23 -46°; C13-C14-S15-H37 48°; hydrogen bond O6-H···O3 2.07 Å | 2.40

CCO[C@@H]1[C@@H](P(C)C)OCC[C@@]1(N)O:

1: C1-C2-O3-C4 -179°; C2-O3-C4-C5 -109°; C4-C5-P6-C7 -87°; C11-C12-N13-H32 69°; C11-C12-O14-H34 177°; O3 on C4 equatorial; P6 on C5 equatorial; N13 on C12 axial; O14 on C12 equatorial | 0.00
2: C1-C2-O3-C4 179°; C2-O3-C4-C5 -126°; C4-C5-P6-C7 179°; C11-C12-N13-H32 -157°; C11-C12-O14-H34 -90°; O3 on C4 equatorial; P6 on C5 equatorial; N13 on C12 axial; O14 on C12 equatorial; hydrogen bond N13-H···O3 2.23 Å | 0.68
3: C1-C2-O3-C4 175°; C2-O3-C4-C5 -123°; C4-C5-P6-C7 79°; C11-C12-N13-H32 -173°; C11-C12-O14-H34 49°; O3 on C4 equatorial; P6 on C5 equatorial; N13 on C12 axial; O14 on C12 equatorial | 0.99
4: C1-C2-O3-C4 -174°; C2-O3-C4-C5 -136°; C4-C5-P6-C7 171°; C11-C12-N13-H32 -157°; C11-C12-O14-H34 -88°; O3 on C4 equatorial; P6 on C5 equatorial; N13 on C12 axial; O14 on C12 equatorial | 1.29
5: C1-C2-O3-C4 83°; C2-O3-C4-C5 -136°; C4-C5-P6-C7 -89°; C11-C12-N13-H32 70°; C11-C12-O14-H34 -170°; O3 on C4 equatorial; P6 on C5 equatorial; N13 on C12 axial; O14 on C12 equatorial | 1.70